Bond strengths, calculated (isolated molecules, 298.15 K, ±2 kJ/mol):

CC1CCC(C(N)=O)CC1:

bond	radicals formed	bond dissociation enthalpy (kJ/mol)
C-C	[CH3] + NC(=O)C1CC[CH]CC1	375
C-C	CC1CC[CH]CC1 + N[C]=O	362
C-N	CC1CCC([C]=O)CC1 + [NH2]	411
C-H	[CH2]C1CCC(C(N)=O)CC1 + [H]	426
C-H	C[C]1CCC(C(N)=O)CC1 + [H]	408
C-H	CC1[CH]CC(C(N)=O)CC1 + [H]	415
C-H	CC1C[CH]C(C(N)=O)CC1 + [H]	416
C-H	CC1CC[C](C(N)=O)CC1 + [H]	387
N-H	CC1CCC(C([NH])=O)CC1 + [H]	467

C=CCNC=CN(C)C:

bond	radicals formed	bond dissociation enthalpy (kJ/mol)
C-C	[CH]=C + [CH2]NC=CN(C)C	381
C-N	[CH2]C=C + CN(C)C=C[NH]	200
C-N	C=CC[NH] + [CH]=CN(C)C	405
C-N	[CH]=CNCC=C + C[N]C	387
C-N	C=CCNC=C[N]C + [CH3]	237
C-H	[CH]=CCNC=CN(C)C + [H]	465
C-H	C=[C]CNC=CN(C)C + [H]	456
C-H	C=C[CH]NC=CN(C)C + [H]	325
N-H	C=CC[N]C=CN(C)C + [H]	322
C-H	C=CCN[C]=CN(C)C + [H]	439
C-H	C=CCNC=[C]N(C)C + [H]	438
C-H	[CH2]N(C)C=CNCC=C + [H]	385

NCc1cccc(S(=O)(=O)NCF)c1:

bond	radicals formed	bond dissociation enthalpy (kJ/mol)
C-N	[NH2] + [CH2]c1cccc(S(=O)(=O)NCF)c1	309
C-C	[CH2]N + O=S(=O)(NCF)c1c[c]ccc1	403
C-S	NCc1c[c]ccc1 + O=[S](=O)NCF	361
N-S	NCc1cccc([S](=O)=O)c1 + [NH]CF	308
C-N	[NH]S(=O)(=O)c1cccc(CN)c1 + [CH2]F	400
C-F	[CH2]NS(=O)(=O)c1cccc(CN)c1 + [F]	468
N-H	[NH]Cc1cccc(S(=O)(=O)NCF)c1 + [H]	422
C-H	N[CH]c1cccc(S(=O)(=O)NCF)c1 + [H]	334
C-H	NCc1[c]ccc(S(=O)(=O)NCF)c1 + [H]	472
C-H	NCc1c[c]cc(S(=O)(=O)NCF)c1 + [H]	473
C-H	NCc1cc[c]c(S(=O)(=O)NCF)c1 + [H]	480
N-H	NCc1cccc(S(=O)(=O)[N]CF)c1 + [H]	439
C-H	NCc1cccc(S(=O)(=O)N[CH]F)c1 + [H]	417
C-H	NCc1[c]c(S(=O)(=O)NCF)ccc1 + [H]	478

CC(C)C=CCc1ccco1:

bond	radicals formed	bond dissociation enthalpy (kJ/mol)
C-C	[CH3] + C[CH]C=CCc1ccco1	314
C-C	C[CH]C + [CH]=CCc1ccco1	418
C-C	[CH]=CC(C)C + [CH2]c1ccco1	358
C-C	[CH2]C=CC(C)C + [c]1ccco1	408
C-H	[CH2]C(C)C=CCc1ccco1 + [H]	428
C-H	C[C](C)C=CCc1ccco1 + [H]	348
C-H	CC(C)[C]=CCc1ccco1 + [H]	455
C-H	CC(C)C=[C]Cc1ccco1 + [H]	457
C-H	CC(C)C=C[CH]c1ccco1 + [H]	319
C-H	CC(C)C=CCc1[c]cco1 + [H]	502
C-H	CC(C)C=CCc1c[c]co1 + [H]	501
C-H	CC(C)C=CCc1cc[c]o1 + [H]	500

CC(=O)C(O)C(=O)OCC1CC1:

bond	radicals formed	bond dissociation enthalpy (kJ/mol)
C-C	[CH3] + O=[C]C(O)C(=O)OCC1CC1	362
C-C	C[C]=O + O=C([CH]O)OCC1CC1	281
C-O	CC(=O)[CH]C(=O)OCC1CC1 + [OH]	366
C-C	CC(=O)[CH]O + O=[C]OCC1CC1	299
C-O	CC(=O)C(O)[C]=O + [O]CC1CC1	415
C-O	CC(=O)C(O)C([O])=O + [CH2]C1CC1	370
C-C	[CH2]OC(=O)C(O)C(C)=O + [CH]1CC1	417
C-H	[CH2]C(=O)C(O)C(=O)OCC1CC1 + [H]	403
C-H	CC(=O)[C](O)C(=O)OCC1CC1 + [H]	325
O-H	CC(=O)C([O])C(=O)OCC1CC1 + [H]	456
C-H	CC(=O)C(O)C(=O)O[CH]C1CC1 + [H]	408
C-H	CC(=O)C(O)C(=O)OC[C]1CC1 + [H]	449
C-H	CC(=O)C(O)C(=O)OCC1[CH]C1 + [H]	456

NC(=O)Cc1cccc(-c2ccco2)c1:

bond	radicals formed	bond dissociation enthalpy (kJ/mol)
C-N	[NH2] + O=[C]Cc1cccc(-c2ccco2)c1	417
C-C	N[C]=O + [CH2]c1cccc(-c2ccco2)c1	317
C-C	[CH2]C(N)=O + [c]1cccc(-c2ccco2)c1	420
C-C	NC(=O)Cc1c[c]ccc1 + [c]1ccco1	535
N-H	[NH]C(=O)Cc1cccc(-c2ccco2)c1 + [H]	472
C-H	NC(=O)[CH]c1cccc(-c2ccco2)c1 + [H]	361
C-H	NC(=O)Cc1[c]ccc(-c2ccco2)c1 + [H]	474
C-H	NC(=O)Cc1c[c]cc(-c2ccco2)c1 + [H]	472
C-H	NC(=O)Cc1cc[c]c(-c2ccco2)c1 + [H]	473
C-H	NC(=O)Cc1cccc(-c2[c]cco2)c1 + [H]	501
C-H	NC(=O)Cc1cccc(-c2c[c]co2)c1 + [H]	502
C-H	NC(=O)Cc1cccc(-c2cc[c]o2)c1 + [H]	502
C-H	NC(=O)Cc1[c]c(-c2ccco2)ccc1 + [H]	472

CC(C)c1ccc2cccnc2c1:

bond	radicals formed	bond dissociation enthalpy (kJ/mol)
C-C	[CH3] + C[CH]c1ccc2cccnc2c1	317
C-C	C[CH]C + [c]1ccc2cccnc2c1	424
C-H	[CH2]C(C)c1ccc2cccnc2c1 + [H]	425
C-H	C[C](C)c1ccc2cccnc2c1 + [H]	361
C-H	CC(C)c1[c]cc2cccnc2c1 + [H]	469
C-H	CC(C)c1c[c]c2cccnc2c1 + [H]	471
C-H	CC(C)c1ccc2[c]ccnc2c1 + [H]	470
C-H	CC(C)c1ccc2c[c]cnc2c1 + [H]	474
C-H	CC(C)c1ccc2cc[c]nc2c1 + [H]	444
C-H	CC(C)c1[c]c2ncccc2cc1 + [H]	480

CS(=O)(=O)c1cccc(F)c1:

bond	radicals formed	bond dissociation enthalpy (kJ/mol)
C-S	[CH3] + O=[S](=O)c1cccc(F)c1	302
C-S	C[S](=O)=O + Fc1c[c]ccc1	344
C-F	CS(=O)(=O)c1c[c]ccc1 + [F]	527
C-H	[CH2]S(=O)(=O)c1cccc(F)c1 + [H]	437
C-H	CS(=O)(=O)c1[c]ccc(F)c1 + [H]	483
C-H	CS(=O)(=O)c1c[c]cc(F)c1 + [H]	475
C-H	CS(=O)(=O)c1cc[c]c(F)c1 + [H]	484
C-H	CS(=O)(=O)c1[c]c(F)ccc1 + [H]	490